Bonds broken and formed, calculated (gas phase, 298.15 K, bond dissociation enthalpies in kcal/mol, ±0.7 kcal/mol)

O=C(Nc1cnno1)C1CCCCCC1Cl + chloromethane (CCl) -> CC(=O)Nc1cnno1 + ClC1CCCCCC1Cl; broken C-C in O=C(Nc1cnno1)C1CCCCCC1Cl 85.7, C-Cl in chloromethane (CCl) 83.6; formed C-C in CC(=O)Nc1cnno1 91.0, C-Cl in ClC1CCCCCC1Cl 79.4; ΔH 169.3 - 170.4 = -1.1 kcal/mol